# Heats of reaction (computed, isolated molecules, 298.15 K, ±0.8 kcal/mol)

reaction	type	heat of reaction (kcal/mol)	ΔG (kcal/mol)
COc1ccc(C(O)C=CC=O)cc1 + 1,3-butadiene, C=CC=C = COc1ccc(C(O)C2CC=CCC2C=O)cc1	Diels-Alder reaction with 1,3-butadiene	-38.0	-22.6
COc1ccc(C(O)C=CC=O)cc1 + water, O = COc1ccc(C(O)C(O)CC=O)cc1	addition of water to the C=C bond	-12.4	-0.3
COc1ccc(C(O)C=CC=O)cc1 + water, O = COc1ccc(C(O)C=CC(O)O)cc1	hydration of the carbonyl group	-3.0	8.4
COc1ccc(C(O)C=CC=O)cc1 + chlorine, ClCl = COc1ccc(C(O)(Cl)C=CC=O)cc1 + hydrogen chloride, Cl	chlorination of a saturated carbon	-31.2	-30.3
Cc1ccc(C(C)C)cc1 + nitric acid, O[N+](=O)[O-] = Cc1ccc(C(C)C)cc1[N+](=O)[O-] + water, O	nitration of the aromatic ring with nitric acid	-29.5	-27.2
Cc1ccc(C(C)C)cc1 + methane, C = ethane, CC + CCc1ccc(C)cc1	exchange of groups with methane	3.8	2.6
Cc1ccc(C(C)C)cc1 + chlorine, ClCl = Cc1ccc(C(C)(C)Cl)cc1 + hydrogen chloride, Cl	chlorination of a saturated carbon	-31.4	-30.2
Cc1ccc(C(C)C)cc1 + nitric acid, O[N+](=O)[O-] = Cc1ccc(C(C)C)c([N+](=O)[O-])c1 + water, O	nitration of the aromatic ring with nitric acid	-28.2	-26.6